Geometry (computed, gas phase, Å, at the energy minimum)

39
C17H18N2O2
N 0.47 4.29 0.15
O -1.96 -0.99 2.59
H -1.99 -2.50 -1.44
H -0.14 -2.75 1.90
C 2.33 3.08 -0.76
C -0.45 -2.68 0.86
H -1.15 5.19 0.99
C 0.96 -0.58 1.13
C 1.44 0.71 0.53
H 0.23 0.39 -2.05
H -3.07 -1.29 -0.77
H -1.24 0.15 -0.17
C 2.59 0.73 -0.23
C -2.58 -1.63 1.78
C -2.10 -1.77 -0.64
C 1.16 3.11 0.03
H -3.68 -1.58 1.75
H 3.93 1.88 -1.47
H 0.33 -0.41 2.00
C -0.60 4.26 0.90
H 0.10 -2.63 -2.47
H -0.13 -3.58 0.35
C -0.46 2.07 1.47
H 1.83 -1.16 1.47
C -0.94 -0.78 -0.65
H 1.46 -1.54 -2.82
C 0.20 -1.47 0.15
C -0.33 -0.54 -2.03
C 0.72 1.93 0.68
O 1.15 -1.90 -0.83
H -0.86 1.23 2.02
H 2.64 4.00 -1.24
N -1.11 3.21 1.58
H 3.15 -0.18 -0.36
H -2.50 -3.45 0.71
H -1.08 -0.53 -2.82
C 3.03 1.91 -0.88
C -1.96 -2.50 0.71
C 0.62 -1.72 -2.14

Structure: O=C[C@H]1C[C@@H]2CCO[C@]2(Cc2cccc3ncncc23)C1

39
C17H18N2O2
C -0.40 1.08 1.11
C -0.31 1.10 -3.21
N 0.36 0.01 4.60
H -0.37 1.03 -4.30
C 1.22 -3.19 -1.62
C 0.31 0.54 2.23
C -1.57 1.09 3.69
H -1.92 2.25 -2.24
C -0.48 -0.05 -1.16
H -0.43 -0.99 -3.01
C 0.17 1.05 -0.28
H 1.96 -1.25 -3.14
H -2.20 2.02 0.50
C 1.60 -0.03 2.17
H -2.00 1.08 4.69
H -0.97 -2.12 -1.02
C 1.52 -0.74 -2.28
H 2.15 -0.05 1.23
H -2.51 0.95 -3.28
H 1.25 0.91 -0.26
C -0.23 -1.44 -0.60
H -0.01 2.01 -0.75
H 0.92 -3.93 -0.86
C -0.29 0.54 3.51
C 1.55 -0.49 4.38
H 1.93 -1.71 -0.33
H -3.22 2.04 2.74
C 0.14 -0.18 -2.54
C -1.73 1.23 -2.58
H 2.06 -0.91 5.23
H 0.32 1.94 -2.96
H -0.29 -1.51 0.49
O 1.51 -3.55 -2.74
H 2.22 0.02 -1.94
C -1.65 1.61 1.33
N 2.23 -0.54 3.20
C 1.20 -1.76 -1.15
C -2.23 1.62 2.61
O -1.81 0.32 -1.46

Structure: O=C[C@H]1C[C@@H]2CCO[C@@]2(Cc2cccc3ncncc23)C1

29
C10H17NO
H -3.57 -0.62 1.54
C -1.49 -0.17 1.25
H -1.35 0.02 2.31
C 0.27 -0.33 -0.57
H 0.37 1.91 1.14
O -0.11 -2.18 2.48
H 0.76 -1.19 -1.03
C 1.27 0.83 -0.52
N -0.27 -0.75 0.72
H -3.42 -1.77 -2.52
H -0.57 -0.07 -1.21
C -2.70 -1.09 1.07
C -3.21 -1.57 -1.50
C 0.29 -1.77 1.41
C 2.50 0.43 0.29
H 0.81 1.42 -2.56
H 1.17 -2.19 0.90
H 3.23 1.24 0.29
C -2.99 -1.36 -0.34
H 2.99 -0.45 -0.14
H 2.24 0.21 1.32
H -0.25 2.39 -0.45
C 1.68 1.13 -1.96
H 2.40 1.94 -1.99
H -1.66 0.78 0.74
H -2.51 -2.02 1.60
C 0.64 2.08 0.10
H 1.36 2.90 0.08
H 2.14 0.25 -2.43

Structure: C#CCCN(C=O)CC(C)(C)C

27
C11H12ClNO2
C -1.62 0.22 -0.80
H -2.09 3.31 1.46
H 1.76 -0.08 -2.93
C -1.95 2.45 0.83
C -0.77 1.70 0.89
H 2.41 -0.05 0.96
N 3.73 -1.86 1.60
H 1.09 -3.55 1.31
C 0.65 -0.27 0.15
O 1.08 -0.68 -1.13
C 1.39 -2.67 0.75
Cl -4.41 2.99 -0.13
H 0.02 1.99 1.57
H 0.63 1.06 -2.18
C -2.95 2.07 -0.05
H -1.48 -0.64 -1.45
C 0.33 -1.57 0.90
H 1.49 -2.95 -0.30
H -3.59 0.68 -1.56
C -2.80 0.96 -0.87
O 1.63 0.50 0.80
H -0.60 -1.97 0.51
H 0.18 -1.32 1.95
C 2.71 -2.25 1.23
C 1.46 0.38 -2.00
C -0.60 0.59 0.08
H 2.30 0.95 -1.58

Structure: CO[C@](O)(CCC#N)c1ccc(Cl)cc1

26
C11H11ClN2O
C -1.89 0.61 1.40
H 4.11 1.49 -0.68
C -0.94 0.19 0.30
C 1.18 0.08 -0.94
C -1.67 -0.18 2.69
Cl 0.47 2.39 2.30
C 1.14 1.56 0.93
H -2.90 0.43 1.04
C 3.08 1.26 -0.45
H 2.23 -0.94 -2.73
C 0.61 -0.87 -1.82
H -1.85 -1.24 2.51
C -1.43 -0.73 -0.60
C 0.41 0.63 0.15
H -2.36 0.16 3.47
C 2.45 1.87 0.65
C -0.69 -1.28 -1.67
H -0.66 -0.07 3.06
N -1.26 -2.16 -2.57
H -1.82 1.68 1.59
H 2.98 2.59 1.26
O 1.37 -1.37 -2.83
H -0.58 -2.67 -3.12
H -2.46 -1.05 -0.50
N 2.47 0.39 -1.22
H -1.97 -2.76 -2.19

Structure: CCc1cc(N)c(O)c2nccc(Cl)c12

30
C9H16N2O3
C 1.45 -1.22 1.34
C -1.27 -2.73 -0.09
H -0.83 3.22 -2.02
H -3.59 -1.49 -0.42
N -1.61 -1.35 0.22
H -0.22 -2.92 0.06
H 2.31 -1.81 1.03
N 1.22 1.91 -0.12
C 0.20 3.42 -1.74
H -3.17 -0.02 0.50
C -0.72 -0.35 0.41
O -1.07 0.75 0.85
H 0.66 2.40 0.56
C -3.02 -1.09 0.42
C 1.86 0.23 1.73
C 1.66 0.60 0.26
H -3.37 -1.57 1.34
O 0.92 -1.34 -1.12
H 2.84 0.38 2.16
H 0.70 3.86 -2.60
H -1.86 -3.38 0.56
H 0.22 4.11 -0.91
H 2.56 0.37 -0.31
H 1.10 0.69 2.36
O 1.08 1.26 -2.27
C 0.75 -0.64 0.09
C 0.87 2.11 -1.41
H 0.85 -1.78 2.05
H -1.52 -2.96 -1.13
H 1.01 -0.65 -1.79

Structure: CC(=O)N[C@H]1CC[C@@]1(O)C(=O)N(C)C